## Computed reaction energies (isolated molecules, 298.15 K, ±1.5 to 5 kJ/mol)

reaction	type	reaction enthalpy (kJ/mol)	ΔG (kJ/mol)
OCCc1cccc(CO)c1 + ClCl (chlorine) ⇌ OCc1cccc(CC(O)Cl)c1 + Cl (hydrogen chloride)	chlorination of a saturated carbon	-143.5	-138.9
OCCc1cccc(CO)c1 + C (methane) ⇌ CCc1cccc(CO)c1 + CO (methanol)	exchange of groups with methane	28.2	18.2
CCOCC(C)c1cc[nH]n1 + O[N+](=O)[O-] (nitric acid) ⇌ CCOCC(C)c1cc([N+](=O)[O-])[nH]n1 + O (water)	nitration of the aromatic ring with nitric acid	-112.4	-106.1
CCOCC(C)c1cc[nH]n1 + O[N+](=O)[O-] (nitric acid) ⇌ CCOCC(C)c1n[nH]cc1[N+](=O)[O-] + O (water)	nitration of the aromatic ring with nitric acid	-118.7	-107.5
CC=C=CBr + BrBr (bromine) ⇌ CC=C(Br)C(Br)Br	addition of bromine to the C=C bond	-151.9	-103.3
CC=C=CBr + Cl (hydrogen chloride) ⇌ CC=CC(Cl)Br	addition of hydrogen chloride to the C=C bond	-105.0	-59.5
CC(C)(C)C(Cc1ccccc1)c1ccccc1 + O[N+](=O)[O-] (nitric acid) ⇌ CC(C)(C)C(Cc1ccccc1)c1ccc([N+](=O)[O-])cc1 + O (water)	nitration of the aromatic ring with nitric acid	-131.2	-124.2
CC(C)(C)C(Cc1ccccc1)c1ccccc1 + ClCl (chlorine) ⇌ CC(C)(CCl)C(Cc1ccccc1)c1ccccc1 + Cl (hydrogen chloride)	chlorination of a saturated carbon	-123.2	-119.0
COC(=O)C1CCN(C(C)(C)C)CC1 + C (methane) ⇌ CC1CCN(C(C)(C)C)CC1 + COC=O (methyl formate)	exchange of groups with methane	36.3	27.7
COC(=O)C1CCN(C(C)(C)C)CC1 + ClCl (chlorine) ⇌ COC(=O)C1(Cl)CCN(C(C)(C)C)CC1 + Cl (hydrogen chloride)	chlorination of a saturated carbon	-123.5	-118.9
CC(=O)OCOc1cccc(C#N)c1 + C (methane) ⇌ CC (ethane) + N#Cc1cccc(OCOC=O)c1	exchange of groups with methane	44.9	42.8
CC(=O)OCOc1cccc(C#N)c1 + ClCl (chlorine) ⇌ CC(=O)OCOc1cccc(C#N)c1Cl + Cl (hydrogen chloride)	chlorination of the aromatic ring	-104.3	-101.5
CN(C)c1cc(F)oc1S(C)(=O)=O + ClCl (chlorine) ⇌ CN(C)c1cc(F)oc1S(=O)(=O)CCl + Cl (hydrogen chloride)	chlorination of a saturated carbon	-99.1	-97.2
CN(C)c1cc(F)oc1S(C)(=O)=O + O[N+](=O)[O-] (nitric acid) ⇌ CN(C)c1c(S(C)(=O)=O)oc(F)c1[N+](=O)[O-] + O (water)	nitration of the aromatic ring with nitric acid	-79.9	-73.7
CC=NN + [H][H] (hydrogen) ⇌ CCNN	hydrogenation of the C=N bond	-61.8	-25.6
CC=NN + C (methane) ⇌ C=NN + CC (ethane)	exchange of groups with methane	29.6	27.5